# Conformers (calculated, isolated molecules, atoms numbered as in the SMILES, hydrogens last, ±0.4 kJ/mol)

## CN(C)CS[C@@]1(O)C[C@@H]2C[C@]2(S(C)(=O)=O)[C@H](B(O)O)C1

{"conformer": "1", "shape": "C1-N2-C4-S5 -72°; N2-C4-S5-C6 -58°; C4-S5-C6-O7 67°; S5-C6-O7-H29 -52°; C10-C11-S12-C13 143°; hydrogen bond O7-H···N2 1.94 Å; hydrogen bond O18-H···O14 1.76 Å", "delta_e_kj_per_mol": 0.00}
{"conformer": "2", "shape": "C1-N2-C4-S5 -165°; N2-C4-S5-C6 -129°; C4-S5-C6-O7 -51°; S5-C6-O7-H29 -77°; C10-C11-S12-C13 148°; hydrogen bond O7-H···O18 2.11 Å; hydrogen bond O19-H···O14 1.92 Å", "delta_e_kj_per_mol": 21.87}
{"conformer": "3", "shape": "C1-N2-C4-S5 -167°; N2-C4-S5-C6 64°; C4-S5-C6-O7 166°; S5-C6-O7-H29 66°; C10-C11-S12-C13 -83°; hydrogen bond O19-H···O7 1.79 Å", "delta_e_kj_per_mol": 34.36}
{"conformer": "4", "shape": "C1-N2-C4-S5 -167°; N2-C4-S5-C6 59°; C4-S5-C6-O7 -64°; S5-C6-O7-H29 48°; C10-C11-S12-C13 142°; hydrogen bond O7-H···N2 1.90 Å", "delta_e_kj_per_mol": 37.12}
{"conformer": "5", "shape": "C1-N2-C4-S5 -168°; N2-C4-S5-C6 90°; C4-S5-C6-O7 59°; S5-C6-O7-H29 52°; C10-C11-S12-C13 -68°; hydrogen bond O18-H···O14 1.95 Å", "delta_e_kj_per_mol": 40.36}

## CC(=O)N[C@@H]1[C@@H]2C=CC=C[C@@H]21

{"conformer": "1", "shape": "C1-C2-N4-C5 173°; C2-N4-C5-C6 -72°", "delta_e_kj_per_mol": 0.00}
{"conformer": "2", "shape": "C1-C2-N4-C5 173°; C2-N4-C5-C6 -73°", "delta_e_kj_per_mol": 0.16}
{"conformer": "3", "shape": "C1-C2-N4-C5 10°; C2-N4-C5-C6 145°", "delta_e_kj_per_mol": 7.54}

## CC(=O)N[C@H]1[C@@H]2C=CC=C[C@@H]21

{"conformer": "1", "shape": "C1-C2-N4-C5 173°; C2-N4-C5-C6 73°", "delta_e_kj_per_mol": 0.00}
{"conformer": "2", "shape": "C1-C2-N4-C5 10°; C2-N4-C5-C6 -150°", "delta_e_kj_per_mol": 1.90}
{"conformer": "3", "shape": "C1-C2-N4-C5 -177°; C2-N4-C5-C6 -40°", "delta_e_kj_per_mol": 10.26}

## COc1ccc(C(=O)/C=C\[C@@H](O)CF)cc1

{"conformer": "1", "shape": "C1-O2-C3-C4 1°; C5-C6-C7-O8 -11°; C6-C7-C9-C10 153°; C9-C10-C11-O12 75°; C10-C11-O12-H25 -68°; hydrogen bond O12-H···O8 1.94 Å", "delta_e_kj_per_mol": 0.00}
{"conformer": "2", "shape": "C1-O2-C3-C4 0°; C5-C6-C7-O8 -11°; C6-C7-C9-C10 156°; C9-C10-C11-O12 73°; C10-C11-O12-H25 -68°; hydrogen bond O12-H···O8 1.92 Å", "delta_e_kj_per_mol": 0.01}
{"conformer": "3", "shape": "C1-O2-C3-C4 -178°; C5-C6-C7-O8 12°; C6-C7-C9-C10 -155°; C9-C10-C11-O12 152°; C10-C11-O12-H25 172°", "delta_e_kj_per_mol": 1.84}
{"conformer": "4", "shape": "C1-O2-C3-C4 179°; C5-C6-C7-O8 168°; C6-C7-C9-C10 155°; C9-C10-C11-O12 78°; C10-C11-O12-H25 -68°; hydrogen bond O12-H···O8 1.99 Å", "delta_e_kj_per_mol": 3.80}
{"conformer": "5", "shape": "C1-O2-C3-C4 0°; C5-C6-C7-O8 12°; C6-C7-C9-C10 -158°; C9-C10-C11-O12 147°; C10-C11-O12-H25 77°", "delta_e_kj_per_mol": 4.89}

## C=CC[C@@H]1CC[C@H](C=O)S1

{"conformer": "1", "shape": "C1-C2-C3-C4 116°; C2-C3-C4-C5 180°; C6-C7-C8-O9 5°", "delta_e_kj_per_mol": 0.00}
{"conformer": "2", "shape": "C1-C2-C3-C4 118°; C2-C3-C4-C5 -66°; C6-C7-C8-O9 5°", "delta_e_kj_per_mol": 0.19}
{"conformer": "3", "shape": "C1-C2-C3-C4 119°; C2-C3-C4-C5 -68°; C6-C7-C8-O9 125°", "delta_e_kj_per_mol": 2.02}
{"conformer": "4", "shape": "C1-C2-C3-C4 -118°; C2-C3-C4-C5 57°; C6-C7-C8-O9 4°", "delta_e_kj_per_mol": 2.15}
{"conformer": "5", "shape": "C1-C2-C3-C4 117°; C2-C3-C4-C5 180°; C6-C7-C8-O9 125°", "delta_e_kj_per_mol": 3.17}

## Cc1ccc(CCCc2ccncc2)cc1

{"conformer": "1", "shape": "C4-C5-C6-C7 -62°; C5-C6-C7-C8 -59°; C6-C7-C8-C9 -60°; C7-C8-C9-C10 -61°", "delta_e_kj_per_mol": 0.00}
{"conformer": "2", "shape": "C4-C5-C6-C7 73°; C5-C6-C7-C8 62°; C6-C7-C8-C9 180°; C7-C8-C9-C10 89°", "delta_e_kj_per_mol": 1.79}
{"conformer": "3", "shape": "C4-C5-C6-C7 -106°; C5-C6-C7-C8 63°; C6-C7-C8-C9 179°; C7-C8-C9-C10 89°", "delta_e_kj_per_mol": 1.90}
{"conformer": "4", "shape": "C4-C5-C6-C7 87°; C5-C6-C7-C8 -178°; C6-C7-C8-C9 -64°; C7-C8-C9-C10 107°", "delta_e_kj_per_mol": 2.80}
{"conformer": "5", "shape": "C4-C5-C6-C7 90°; C5-C6-C7-C8 -180°; C6-C7-C8-C9 -179°; C7-C8-C9-C10 91°", "delta_e_kj_per_mol": 3.59}